Computed conformers (isolated molecules, atoms numbered as in the SMILES, hydrogens last, from a machine-learned potential, ±0.4 kJ/mol)

**Cc1nc2c(/C(Br)=N\OC(=O)O)onc2nc1[N+](=O)[O-]**

conformer: shape | ΔE (kJ/mol)
- 1: C4-C5-C6-Br7 144°; C6-N8-O9-C10 175°; N8-O9-C10-O11 -179°; O9-C10-O12-H24 0°; N16-C17-N18-O19 101°; hydrogen bond O12-H···N8 1.89 Å | 0.00
- 2: C4-C5-C6-Br7 140°; C6-N8-O9-C10 168°; N8-O9-C10-O11 -4°; O9-C10-O12-H24 -180°; N16-C17-N18-O19 73° | 4.00
- 3: C4-C5-C6-Br7 142°; C6-N8-O9-C10 172°; N8-O9-C10-O11 -2°; O9-C10-O12-H24 -180°; N16-C17-N18-O19 94° | 4.27
- 4: C4-C5-C6-Br7 27°; C6-N8-O9-C10 178°; N8-O9-C10-O11 -179°; O9-C10-O12-H24 0°; N16-C17-N18-O19 90°; hydrogen bond O12-H···N8 1.88 Å | 8.12
- 5: C4-C5-C6-Br7 142°; C6-N8-O9-C10 161°; N8-O9-C10-O11 179°; O9-C10-O12-H24 180°; N16-C17-N18-O19 108° | 8.35

**Cc1nc2c(c3nnncc13)C[C@@H](C)C2**

- 1: differs in other angles | 0.00
- 2: differs in other angles | 0.08

**Cc1nc2c(o1)CS[C@@H](C(F)F)[C@@H]2O**

- 1: S8-C9-C10-F11 -64°; C9-C13-O14-H23 -155° | 0.00
- 2: S8-C9-C10-F11 -170°; C9-C13-O14-H23 -169° | 1.67
- 3: S8-C9-C10-F11 63°; C9-C13-O14-H23 -165° | 6.96
- 4: S8-C9-C10-F11 -172°; C9-C13-O14-H23 -157° | 10.81
- 5: S8-C9-C10-F11 -179°; C9-C13-O14-H23 67° | 14.85